Computed effects of one substituent (gas phase, 298.15 K, ±0.6 kcal/mol)

**Deprotonation enthalpy**

| substituent | molecule | product | deprotonation enthalpy (kcal/mol) |
| --- | --- | --- | --- |
| acetyl | CC(=O)COC(=O)c1cccc(NC(C)=O)c1 | CC(=O)[CH-]OC(=O)c1cccc(NC(C)=O)c1 | 353.0 |
| nitro | CC(=O)Nc1cccc(C(=O)OC[N+](=O)[O-])c1 | CC(=O)Nc1cccc(C(=O)O[CH-][N+](=O)[O-])c1 | 347.5 |
| carboxy | CC(=O)Nc1cccc(C(=O)OCC(=O)O)c1 | CC(=O)Nc1cccc(C(=O)O[CH-]C(=O)O)c1 | 358.0 |
| carbamoyl | CC(=O)Nc1cccc(C(=O)OCC(N)=O)c1 | CC(=O)Nc1cccc(C(=O)O[CH-]C(N)=O)c1 | 364.7 |
| cyano | CC(=O)Nc1cccc(C(=O)OCC#N)c1 | CC(=O)Nc1cccc(C(=O)O[CH-]C#N)c1 | 358.7 |
| formyl | CC(=O)Nc1cccc(C(=O)OCC=O)c1 | CC(=O)Nc1cccc(C(=O)O[CH-]C=O)c1 | 349.8 |
| methoxycarbonyl | COC(=O)COC(=O)c1cccc(NC(C)=O)c1 | COC(=O)[CH-]OC(=O)c1cccc(NC(C)=O)c1 | 360.6 |
| methylsulfonyl | CC(=O)Nc1cccc(C(=O)OCS(C)(=O)=O)c1 | CC(=O)Nc1cccc(C(=O)O[CH-]S(C)(=O)=O)c1 | 358.3 |

**Hydrolysis of the C(=O)-N bond with O**

| substituent | molecule | product | reaction enthalpy (kcal/mol) |
| --- | --- | --- | --- |
| methoxy | COc1cccc(NC(=O)C[N+](=O)[O-])c1 | COc1cccc(N)c1 + O=C(O)C[N+](=O)[O-] | 6.1 |
| isopropyl | CC(C)c1cccc(NC(=O)C[N+](=O)[O-])c1 | CC(C)c1cccc(N)c1 + O=C(O)C[N+](=O)[O-] | 6.2 |
| methylthio | CSc1cccc(NC(=O)C[N+](=O)[O-])c1 | CSc1cccc(N)c1 + O=C(O)C[N+](=O)[O-] | 7.0 |
| carboxy | O=C(C[N+](=O)[O-])Nc1cccc(C(=O)O)c1 | Nc1cccc(C(=O)O)c1 + O=C(O)C[N+](=O)[O-] | 4.9 |
| ethynyl | C#Cc1cccc(NC(=O)C[N+](=O)[O-])c1 | C#Cc1cccc(N)c1 + O=C(O)C[N+](=O)[O-] | 5.1 |
| methylsulfonyl | CS(=O)(=O)c1cccc(NC(=O)C[N+](=O)[O-])c1 | CS(=O)(=O)c1cccc(N)c1 + O=C(O)C[N+](=O)[O-] | 4.2 |
| cyclopropyl | O=C(C[N+](=O)[O-])Nc1cccc(C2CC2)c1 | Nc1cccc(C2CC2)c1 + O=C(O)C[N+](=O)[O-] | 5.9 |
| H | O=C(C[N+](=O)[O-])Nc1ccccc1 | Nc1ccccc1 + O=C(O)C[N+](=O)[O-] | 5.6 |
| fluoro | O=C(C[N+](=O)[O-])Nc1cccc(F)c1 | Nc1cccc(F)c1 + O=C(O)C[N+](=O)[O-] | 4.6 |
| dimethylamino | CN(C)c1cccc(NC(=O)C[N+](=O)[O-])c1 | CN(C)c1cccc(N)c1 + O=C(O)C[N+](=O)[O-] | 6.7 |
| chloro | O=C(C[N+](=O)[O-])Nc1cccc(Cl)c1 | Nc1cccc(Cl)c1 + O=C(O)C[N+](=O)[O-] | 4.8 |
| hydroxy | O=C(C[N+](=O)[O-])Nc1cccc(O)c1 | Nc1cccc(O)c1 + O=C(O)C[N+](=O)[O-] | 5.9 |
| methyl | Cc1cccc(NC(=O)C[N+](=O)[O-])c1 | Cc1cccc(N)c1 + O=C(O)C[N+](=O)[O-] | 5.9 |
| amino | Nc1cccc(NC(=O)C[N+](=O)[O-])c1 | Nc1cccc(N)c1 + O=C(O)C[N+](=O)[O-] | 6.3 |
| aminomethyl | NCc1cccc(NC(=O)C[N+](=O)[O-])c1 | NCc1cccc(N)c1 + O=C(O)C[N+](=O)[O-] | 6.0 |
| cyano | N#Cc1cccc(NC(=O)C[N+](=O)[O-])c1 | N#Cc1cccc(N)c1 + O=C(O)C[N+](=O)[O-] | 4.1 |
| acetyl | CC(=O)c1cccc(NC(=O)C[N+](=O)[O-])c1 | CC(=O)c1cccc(N)c1 + O=C(O)C[N+](=O)[O-] | 5.1 |
| formyl | O=Cc1cccc(NC(=O)C[N+](=O)[O-])c1 | Nc1cccc(C=O)c1 + O=C(O)C[N+](=O)[O-] | 4.7 |
| hydroxymethyl | O=C(C[N+](=O)[O-])Nc1cccc(CO)c1 | Nc1cccc(CO)c1 + O=C(O)C[N+](=O)[O-] | 5.5 |
| methoxycarbonyl | COC(=O)c1cccc(NC(=O)C[N+](=O)[O-])c1 | COC(=O)c1cccc(N)c1 + O=C(O)C[N+](=O)[O-] | 5.2 |

**Proton affinity**

| substituent | molecule | product | proton affinity (kcal/mol) |
| --- | --- | --- | --- |
| formyl | O=Cc1ccncc1-c1ccccc1 | O=Cc1cc[nH+]cc1-c1ccccc1 | 221.3 |
| amino | Nc1ccncc1-c1ccccc1 | Nc1cc[nH+]cc1-c1ccccc1 | 238.2 |
| carbamoyl | NC(=O)c1ccncc1-c1ccccc1 | NC(=O)c1cc[nH+]cc1-c1ccccc1 | 224.2 |
| acetyl | CC(=O)c1ccncc1-c1ccccc1 | CC(=O)c1cc[nH+]cc1-c1ccccc1 | 224.0 |
| ethynyl | C#Cc1ccncc1-c1ccccc1 | C#Cc1cc[nH+]cc1-c1ccccc1 | 226.1 |
| tert-butyl | CC(C)(C)c1ccncc1-c1ccccc1 | CC(C)(C)c1cc[nH+]cc1-c1ccccc1 | 231.3 |
| methylsulfonyl | CS(=O)(=O)c1ccncc1-c1ccccc1 | CS(=O)(=O)c1cc[nH+]cc1-c1ccccc1 | 219.1 |
| trifluoromethyl | FC(F)(F)c1ccncc1-c1ccccc1 | FC(F)(F)c1cc[nH+]cc1-c1ccccc1 | 218.2 |
| fluoro | Fc1ccncc1-c1ccccc1 | Fc1cc[nH+]cc1-c1ccccc1 | 223.2 |
| nitro | O=[N+]([O-])c1ccncc1-c1ccccc1 | O=[N+]([O-])c1cc[nH+]cc1-c1ccccc1 | 215.2 |
| dimethylamino | CN(C)c1ccncc1-c1ccccc1 | CN(C)c1cc[nH+]cc1-c1ccccc1 | 240.4 |
| acetamido | CC(=O)Nc1ccncc1-c1ccccc1 | CC(=O)Nc1cc[nH+]cc1-c1ccccc1 | 234.5 |
| vinyl | C=Cc1ccncc1-c1ccccc1 | C=Cc1cc[nH+]cc1-c1ccccc1 | 229.8 |
| cyclopropyl | c1ccc(-c2cnccc2C2CC2)cc1 | c1ccc(-c2c[nH+]ccc2C2CC2)cc1 | 233.4 |
| acetoxy | CC(=O)Oc1ccncc1-c1ccccc1 | CC(=O)Oc1cc[nH+]cc1-c1ccccc1 | 227.9 |
| isopropyl | CC(C)c1ccncc1-c1ccccc1 | CC(C)c1cc[nH+]cc1-c1ccccc1 | 231.2 |
| methoxy | COc1ccncc1-c1ccccc1 | COc1cc[nH+]cc1-c1ccccc1 | 233.0 |
| H | 3-phenylpyridine, c1ccc(-c2cccnc2)cc1 | c1ccc(-c2ccc[nH+]c2)cc1 | 226.5 |
| cyano | N#Cc1ccncc1-c1ccccc1 | N#Cc1cc[nH+]cc1-c1ccccc1 | 216.0 |
| ethyl | CCc1ccncc1-c1ccccc1 | CCc1cc[nH+]cc1-c1ccccc1 | 230.5 |